Computed conformers (isolated molecules, atoms numbered as in the SMILES, hydrogens last, from a machine-learned potential, ±0.1 kcal/mol)

N[C@H]1C[C@H]1C[C@@H]1CO[C@]2(OC(F)(F)F)C[C@@H]2C1

conformer,shape,ΔE (kcal/mol)
1,H18-N1-C2-C3 -160°; C3-C4-C5-C6 -72°; C4-C5-C6-C7 -60°; O8-C9-O10-C11 -63°; C9-O10-C11-F12 -164°,0.00
2,H18-N1-C2-C3 -164°; C3-C4-C5-C6 153°; C4-C5-C6-C7 -170°; O8-C9-O10-C11 -66°; C9-O10-C11-F12 -168°,0.03
3,H18-N1-C2-C3 72°; C3-C4-C5-C6 170°; C4-C5-C6-C7 -62°; O8-C9-O10-C11 -74°; C9-O10-C11-F12 -61°,0.35
4,H18-N1-C2-C3 -164°; C3-C4-C5-C6 167°; C4-C5-C6-C7 67°; O8-C9-O10-C11 -62°; C9-O10-C11-F12 -45°,0.44
5,H18-N1-C2-C3 -2°; C3-C4-C5-C6 172°; C4-C5-C6-C7 -60°; O8-C9-O10-C11 -61°; C9-O10-C11-F12 -41°; hydrogen bond N1-H···O8 2.22 Å,0.47

N[C@H]1C[C@H]1C[C@@H]1CO[C@@]2(OC(F)(F)F)C[C@H]2C1

conformer,shape,ΔE (kcal/mol)
1,H18-N1-C2-C3 -165°; C3-C4-C5-C6 166°; C4-C5-C6-C7 -64°; O8-C9-O10-C11 -67°; C9-O10-C11-F12 -49°,0.00
2,H18-N1-C2-C3 78°; C3-C4-C5-C6 152°; C4-C5-C6-C7 -176°; O8-C9-O10-C11 -67°; C9-O10-C11-F12 -49°,0.46
3,H18-N1-C2-C3 -160°; C3-C4-C5-C6 -76°; C4-C5-C6-C7 -66°; O8-C9-O10-C11 -69°; C9-O10-C11-F12 -171°,0.62
4,H18-N1-C2-C3 78°; C3-C4-C5-C6 151°; C4-C5-C6-C7 180°; O8-C9-O10-C11 83°; C9-O10-C11-F12 -163°,0.75
5,H18-N1-C2-C3 77°; C3-C4-C5-C6 167°; C4-C5-C6-C7 62°; O8-C9-O10-C11 -69°; C9-O10-C11-F12 -49°,1.15

CSCSCCC(C)=O

conformer,shape,ΔE (kcal/mol)
1,C1-S2-C3-S4 65°; S2-C3-S4-C5 84°; C3-S4-C5-C6 -67°; S4-C5-C6-C7 89°; C5-C6-C7-C8 -169°,0.00
2,C1-S2-C3-S4 -65°; S2-C3-S4-C5 -65°; C3-S4-C5-C6 -106°; S4-C5-C6-C7 70°; C5-C6-C7-C8 -161°,0.25
3,C1-S2-C3-S4 -64°; S2-C3-S4-C5 -57°; C3-S4-C5-C6 -53°; S4-C5-C6-C7 -48°; C5-C6-C7-C8 -60°,0.42
4,C1-S2-C3-S4 66°; S2-C3-S4-C5 68°; C3-S4-C5-C6 -175°; S4-C5-C6-C7 -179°; C5-C6-C7-C8 -178°,0.94
5,C1-S2-C3-S4 63°; S2-C3-S4-C5 66°; C3-S4-C5-C6 -93°; S4-C5-C6-C7 -178°; C5-C6-C7-C8 179°,1.06

CO[P@](C)(=O)OCC(C)C

conformer,shape,ΔE (kcal/mol)
1,C1-O2-P3-C4 177°; O2-P3-O6-C7 145°; P3-O6-C7-C8 82°; O6-C7-C8-C9 -179°,0.00
2,C1-O2-P3-C4 174°; O2-P3-O6-C7 159°; P3-O6-C7-C8 -174°; O6-C7-C8-C9 175°,0.43
3,C1-O2-P3-C4 96°; O2-P3-O6-C7 76°; P3-O6-C7-C8 172°; O6-C7-C8-C9 -61°,0.44
4,C1-O2-P3-C4 96°; O2-P3-O6-C7 77°; P3-O6-C7-C8 -178°; O6-C7-C8-C9 62°,0.47
5,C1-O2-P3-C4 176°; O2-P3-O6-C7 155°; P3-O6-C7-C8 -169°; O6-C7-C8-C9 -63°,0.52

O[C@H](c1ccc2ccccc2c1)C1CCCCC1

conformer,shape,ΔE (kcal/mol)
1,H19-O1-C2-C3 -51°; O1-C2-C3-C4 -51°; O1-C2-C13-C14 -57°; C2 on C13 equatorial,0.00
2,H19-O1-C2-C3 -50°; O1-C2-C3-C4 138°; O1-C2-C13-C14 -58°; C2 on C13 equatorial,0.53
3,H19-O1-C2-C3 -55°; O1-C2-C3-C4 -38°; O1-C2-C13-C14 -172°; C2 on C13 equatorial,0.77
4,H19-O1-C2-C3 180°; O1-C2-C3-C4 -51°; O1-C2-C13-C14 -58°; C2 on C13 equatorial,1.44

C=C[C@]12CCC[C@H]1N[C@@H](OCS(C)(=O)=O)CCC[C@@H]2O

conformer,shape,ΔE (kcal/mol)
1,C1-C2-C3-C4 -16°; N8-C9-O10-C11 -43°; C9-O10-C11-S12 111°; O10-C11-S12-C13 62°; C18-C19-O20-H45 -85°; hydrogen bond N8-H···O15 2.12 Å,0.00
2,C1-C2-C3-C4 -8°; N8-C9-O10-C11 51°; C9-O10-C11-S12 -116°; O10-C11-S12-C13 -60°; C18-C19-O20-H45 176°; hydrogen bond N8-H···O14 2.15 Å,0.13
3,C1-C2-C3-C4 -31°; N8-C9-O10-C11 -94°; C9-O10-C11-S12 -89°; O10-C11-S12-C13 -58°; C18-C19-O20-H45 164°,3.00
4,C1-C2-C3-C4 10°; N8-C9-O10-C11 -52°; C9-O10-C11-S12 -76°; O10-C11-S12-C13 -174°; C18-C19-O20-H45 -177°,3.37
5,C1-C2-C3-C4 118°; N8-C9-O10-C11 -39°; C9-O10-C11-S12 -66°; O10-C11-S12-C13 -168°; C18-C19-O20-H45 58°; hydrogen bond N8-H···O14 2.16 Å,3.96